# Reaction enthalpies from bond strengths (computed, gas phase, 298.15 K, bond dissociation enthalpies in kJ/mol, ±2 kJ/mol)

COC(=O)CNCCO + ClCl -> COC(=O)CNCCl + OCCl: ΔH -105 kJ/mol
  broken: C-C in COC(=O)CNCCO 343, Cl-Cl in ClCl 242
  formed: C-Cl in COC(=O)CNCCl 342, C-Cl in OCCl 348

COC(=O)CNCCl + ClCl -> COC(=O)CNC(Cl)Cl + Cl: ΔH -111 kJ/mol
  broken: C-H in COC(=O)CNCCl 401, Cl-Cl in ClCl 242
  formed: C-Cl in COC(=O)CNC(Cl)Cl 323, H-Cl in Cl 431

COCNCC(C)=O + [H][H] -> CC(=O)CNCO + C: ΔH -96 kJ/mol
  broken: O-C in COCNCC(C)=O 349, H-H in [H][H] 435
  formed: O-H in CC(=O)CNCO 442, C-H in C 438

COCNCC(C)C + Br -> CC(C)Br + CNCOC: ΔH 16 kJ/mol
  broken: C-C in COCNCC(C)C 343, Br-H in Br 365
  formed: C-Br in CC(C)Br 298, C-H in CNCOC 394

COCNCC=O + CCl -> COC(C)NCC=O + Cl: ΔH -49 kJ/mol
  broken: C-H in COCNCC=O 394, C-Cl in CCl 350
  formed: C-C in COC(C)NCC=O 362, H-Cl in Cl 431

COCNCN + [H][H] -> C + NCNCO: ΔH -93 kJ/mol
  broken: C-O in COCNCN 349, H-H in [H][H] 435
  formed: C-H in C 438, O-H in NCNCO 439